**Effects of one substituent, calculated (gas phase, 298.15 K, from a machine-learned potential, ±2 kJ/mol)**

Bond dissociation enthalpy

substituent: molecule, product, bond dissociation enthalpy (kJ/mol)
H: CC(=O)CCNC(C)=O, CC(=O)CC[N]C(C)=O + [H], 458.9
cyclobutyl: CC(=O)CCNC(=O)CC1CCC1, CC(=O)CC[N]C(=O)CC1CCC1 + [H], 461.4
2-hydroxyethyl: CC(=O)CCNC(=O)CCCO, CC(=O)CC[N]C(=O)CCCO + [H], 463.8
methylthio: CSCC(=O)NCCC(C)=O, CSCC(=O)[N]CCC(C)=O + [H], 464.9
2-furyl: CC(=O)CCNC(=O)Cc1ccco1, CC(=O)CC[N]C(=O)Cc1ccco1 + [H], 466.3
chloro: CC(=O)CCNC(=O)CCl, CC(=O)CC[N]C(=O)CCl + [H], 470.0

Deprotonation enthalpy

substituent: molecule, product, deprotonation enthalpy (kJ/mol)
methylsulfonyl: CS(=O)(=O)C(CC#N)C(=O)O, CS(=O)(=O)C([CH-]C#N)C(=O)O, 1443.6
carboxy: N#CCC(C(=O)O)C(=O)O, N#C[CH-]C(C(=O)O)C(=O)O, 1463.5
H: N#CCCC(=O)O, N#C[CH-]CC(=O)O, 1477.3
acetyl: CC(=O)C(CC#N)C(=O)O, CC(=O)C([CH-]C#N)C(=O)O, 1479.5
ethynyl: C#CC(CC#N)C(=O)O, C#CC([CH-]C#N)C(=O)O, 1489.7
amino: N#CCC(N)C(=O)O, N#C[CH-]C(N)C(=O)O, 1497.2
aminomethyl: N#CCC(CN)C(=O)O, N#C[CH-]C(CN)C(=O)O, 1499.1

Proton affinity

substituent: molecule, product, proton affinity (kJ/mol)
bromo: O=C(NBr)NCO, OCNC(=[OH+])NBr, 874.2
fluoromethyl: O=C(NCO)NCF, OCNC(=[OH+])NCF, 875.7
H: NC(=O)NCO, NC(=[OH+])NCO, 883.7
silyl: O=C(N[SiH3])NCO, OCNC(=[OH+])N[SiH3], 890.9
hydroxymethyl: O=C(NCO)NCO, OCNC(=[OH+])NCO, 896.1
methyl: CNC(=O)NCO, CNC(=[OH+])NCO, 906.4
ethyl: CCNC(=O)NCO, CCNC(=[OH+])NCO, 911.4
trimethylsilyl: C[Si](C)(C)NC(=O)NCO, C[Si](C)(C)NC(=[OH+])NCO, 916.8
aminomethyl: NCNC(=O)NCO, NCNC(=[OH+])NCO, 938.0